## Bond dissociation enthalpy by substituent, calculated (gas phase, 298.15 K, ±2 kJ/mol)

substituent: molecule | product | bond dissociation enthalpy (kJ/mol)
isopropyl: CCN1CCC(C(C)C)C1 | CCN1[CH]C(C(C)C)CC1 + [H] | 379.6
methyl: CCN1CCC(C)C1 | CCN1[CH]C(C)CC1 + [H] | 380.4
cyclopropyl: CCN1CCC(C2CC2)C1 | CCN1[CH]C(C2CC2)CC1 + [H] | 381.1
hydroxymethyl: CCN1CCC(CO)C1 | CCN1[CH]C(CO)CC1 + [H] | 387.9
carbamoyl: CCN1CCC(C(N)=O)C1 | CCN1[CH]C(C(N)=O)CC1 + [H] | 388.1